**Calculated conformers (isolated molecules, atoms numbered as in the SMILES, hydrogens last, from a machine-learned potential, ±0.1 kcal/mol)**

**C[S@](=O)CCS**

conformer,shape,ΔE (kcal/mol)
1,C1-S2-C4-C5 168°; S2-C4-C5-S6 67°; C4-C5-S6-H14 -74°,0.00
2,C1-S2-C4-C5 175°; S2-C4-C5-S6 -180°; C4-C5-S6-H14 68°,0.44
3,C1-S2-C4-C5 168°; S2-C4-C5-S6 66°; C4-C5-S6-H14 66°,0.79
4,C1-S2-C4-C5 101°; S2-C4-C5-S6 -70°; C4-C5-S6-H14 76°,0.94
5,C1-S2-C4-C5 173°; S2-C4-C5-S6 -180°; C4-C5-S6-H14 175°,1.18

**C[S@](=O)CCc1ccc(N)cc1**

conformer,shape,ΔE (kcal/mol)
1,C1-S2-C4-C5 168°; S2-C4-C5-C6 62°; C4-C5-C6-C7 82°; C8-C9-N10-H22 -157°,0.00
2,C1-S2-C4-C5 174°; S2-C4-C5-C6 -179°; C4-C5-C6-C7 -89°; C8-C9-N10-H22 -27°,0.41
3,C1-S2-C4-C5 86°; S2-C4-C5-C6 -74°; C4-C5-C6-C7 106°; C8-C9-N10-H22 156°,0.68
4,C1-S2-C4-C5 64°; S2-C4-C5-C6 165°; C4-C5-C6-C7 96°; C8-C9-N10-H22 -156°,1.03
5,C1-S2-C4-C5 -92°; S2-C4-C5-C6 66°; C4-C5-C6-C7 -103°; C8-C9-N10-H22 -156°,1.08

**CSCCC(C)(C)C**

conformer,shape,ΔE (kcal/mol)
1,C1-S2-C3-C4 71°; S2-C3-C4-C5 178°; C3-C4-C5-C6 -180°,0.00
2,C1-S2-C3-C4 180°; S2-C3-C4-C5 -180°; C3-C4-C5-C6 180°,0.08
3,C1-S2-C3-C4 173°; S2-C3-C4-C5 67°; C3-C4-C5-C6 41°,1.62
4,C1-S2-C3-C4 -76°; S2-C3-C4-C5 -91°; C3-C4-C5-C6 -67°,1.70
5,C1-S2-C3-C4 177°; S2-C3-C4-C5 89°; C3-C4-C5-C6 -179°,1.82

**CSCCC(C)=O**

conformer,shape,ΔE (kcal/mol)
1,C1-S2-C3-C4 -180°; S2-C3-C4-C5 -180°; C3-C4-C5-C6 -180°,0.00
2,C1-S2-C3-C4 -72°; S2-C3-C4-C5 -179°; C3-C4-C5-C6 176°,0.21
3,C1-S2-C3-C4 -55°; S2-C3-C4-C5 -50°; C3-C4-C5-C6 -55°,0.35
4,C1-S2-C3-C4 85°; S2-C3-C4-C5 -80°; C3-C4-C5-C6 159°,0.48
5,C1-S2-C3-C4 170°; S2-C3-C4-C5 -70°; C3-C4-C5-C6 123°,0.85

**CSCCC(N)=O**

conformer,shape,ΔE (kcal/mol)
1,C1-S2-C3-C4 -72°; S2-C3-C4-C5 -78°; C3-C4-C5-N6 64°; C4-C5-N6-H15 -172°,0.00
2,C1-S2-C3-C4 76°; S2-C3-C4-C5 -77°; C3-C4-C5-N6 136°; C4-C5-N6-H15 -1°,0.06
3,C1-S2-C3-C4 -180°; S2-C3-C4-C5 -180°; C3-C4-C5-N6 179°; C4-C5-N6-H15 -179°,0.58
4,C1-S2-C3-C4 -167°; S2-C3-C4-C5 73°; C3-C4-C5-N6 -132°; C4-C5-N6-H15 18°,0.70
5,C1-S2-C3-C4 73°; S2-C3-C4-C5 -180°; C3-C4-C5-N6 -172°; C4-C5-N6-H15 176°,0.73

**CSCCCC#N**

conformer,shape,ΔE (kcal/mol)
1,C1-S2-C3-C4 72°; S2-C3-C4-C5 63°; C3-C4-C5-C6 64°,0.00
2,C1-S2-C3-C4 172°; S2-C3-C4-C5 -65°; C3-C4-C5-C6 -59°,0.33
3,C1-S2-C3-C4 75°; S2-C3-C4-C5 -180°; C3-C4-C5-C6 63°,0.62
4,C1-S2-C3-C4 -72°; S2-C3-C4-C5 179°; C3-C4-C5-C6 61°,0.93
5,C1-S2-C3-C4 -178°; S2-C3-C4-C5 -177°; C3-C4-C5-C6 -61°,0.97